# Tautomers (computed, isolated molecules, 298.15 K, ±0.5 kcal/mol)

tautomer A: tautomer B, ΔH (A to B) (kcal/mol), ΔG (A to B) (kcal/mol), B at equilibrium (%)
C#CC(CCC)CCC(=C)O: C#CC(CCC)CCC(C)=O, -12.3, -12.1, >99
C#CC(CC=C(C)O)CCC: C#CC(CCC)CCC(C)=O, -11.8, -11.5, >99
CC(O)=Nc1ccc(C#N)nc1: CC(=O)Nc1ccc(C#N)nc1, -9.8, -10.3, >99
C=C(O)Nc1ccc(C#N)nc1: CC(=O)Nc1ccc(C#N)nc1, -24.0, -24.7, >99